Reaction thermochemistry, computed (isolated molecules, 298.15 K, ±3 kJ/mol)

reaction	ΔH (kJ/mol)	Gibbs energy of reaction (kJ/mol)
C#CCC=CC(=O)CC(C)(C)C + methylamine, CN ⇌ C#CCC=CC(CC(C)(C)C)=NC + water, O	2	11
C#CCC=CC(=O)CC=O + chlorine, ClCl ⇌ C#CC(Cl)C=CC(=O)CC=O + hydrogen chloride, Cl	-103	-100
C#CCC=CC(=O)CCC + hydrogen, [H][H] ⇌ C#CCCCC(=O)CCC	-120	-82